Calculated effects of one substituent (gas phase, 298.15 K, from a machine-learned potential, ±2 kJ/mol):

Bond dissociation enthalpy:

substituent,molecule,product,bond dissociation enthalpy (kJ/mol)
methyl,CC1=CCCC1,CC1=CC[CH]C1 + [H],404.3
silyl,[SiH3]C1=CCCC1,[SiH3]C1=CC[CH]C1 + [H],404.7
hydroxymethyl,OCC1=CCCC1,OCC1=CC[CH]C1 + [H],404.9
chloromethyl,ClCC1=CCCC1,ClCC1=CC[CH]C1 + [H],404.9
tert-butyl,CC(C)(C)C1=CCCC1,CC(C)(C)C1=CC[CH]C1 + [H],405.3
isopropyl,CC(C)C1=CCCC1,CC(C)C1=CC[CH]C1 + [H],405.3
carboxymethyl,O=C(O)CC1=CCCC1,O=C(O)CC1=CC[CH]C1 + [H],405.4
4-nitrophenyl,O=[N+]([O-])c1ccc(C2=CCCC2)cc1,O=[N+]([O-])c1ccc(C2=CC[CH]C2)cc1 + [H],405.8
4-cyanophenyl,N#Cc1ccc(C2=CCCC2)cc1,N#Cc1ccc(C2=CC[CH]C2)cc1 + [H],405.8
mercapto,SC1=CCCC1,SC1=CC[CH]C1 + [H],405.8
methoxymethyl,COCC1=CCCC1,COCC1=CC[CH]C1 + [H],406.1
2-hydroxyethyl,OCCC1=CCCC1,OCCC1=CC[CH]C1 + [H],408.0

Proton affinity:

substituent,molecule,product,proton affinity (kJ/mol)
cyano,CC(C)c1nccc(C#N)n1,CC(C)c1nc(C#N)cc[nH+]1,876.1
trifluoromethyl,CC(C)c1nccc(C(F)(F)F)n1,CC(C)c1nc(C(F)(F)F)cc[nH+]1,886.7
chloro,CC(C)c1nccc(Cl)n1,CC(C)c1nc(Cl)cc[nH+]1,908.8
carbamoyl,CC(C)c1nccc(C(N)=O)n1,CC(C)c1nc(C(N)=O)cc[nH+]1,908.8
H,CC(C)c1ncccn1,CC(C)c1nccc[nH+]1,918.3
acetoxy,CC(=O)Oc1ccnc(C(C)C)n1,CC(=O)Oc1cc[nH+]c(C(C)C)n1,936.4
isopropyl,CC(C)c1ccnc(C(C)C)n1,CC(C)c1cc[nH+]c(C(C)C)n1,944.3
tert-butyl,CC(C)c1nccc(C(C)(C)C)n1,CC(C)c1nc(C(C)(C)C)cc[nH+]1,947.2
aminomethyl,CC(C)c1nccc(CN)n1,CC(C)c1nc(CN)cc[nH+]1,949.6
phenyl,CC(C)c1nccc(-c2ccccc2)n1,CC(C)c1nc(-c2ccccc2)cc[nH+]1,952.9
cyclopropyl,CC(C)c1nccc(C2CC2)n1,CC(C)c1nc(C2CC2)cc[nH+]1,954.8
dimethylamino,CC(C)c1nccc(N(C)C)n1,CC(C)c1nc(N(C)C)cc[nH+]1,1000.0

substituent,molecule,product,proton affinity (kJ/mol)
carboxy,CS(=O)(=O)NC(=O)NC(=O)O,CS(=O)(=O)NC(=[OH+])NC(=O)O,851.2
H,CS(=O)(=O)NC(N)=O,CS(=O)(=O)NC(N)=[OH+],851.8
2-furyl,CS(=O)(=O)NC(=O)Nc1ccco1,CS(=O)(=O)NC(=[OH+])Nc1ccco1,868.4
methoxy,CONC(=O)NS(C)(=O)=O,CONC(=[OH+])NS(C)(=O)=O,870.2
propargyl,C#CCNC(=O)NS(C)(=O)=O,C#CCNC(=[OH+])NS(C)(=O)=O,874.0
cyclopropyl,CS(=O)(=O)NC(=O)NC1CC1,CS(=O)(=O)NC(=[OH+])NC1CC1,888.3